# Computed deprotonation enthalpy by substituent (isolated molecules, 298.15 K, ±0.5 kcal/mol)

substituent: molecule, product, deprotonation enthalpy (kcal/mol)
cyano: C#CCC(C)CC#N, C#CCC(C)[CH-]C#N, 370.0
formyl: C#CCC(C)CC=O, C#CCC(C)[CH-]C=O, 358.6
nitro: C#CCC(C)C[N+](=O)[O-], C#CCC(C)[CH-][N+](=O)[O-], 351.1
methylsulfonyl: C#CCC(C)CS(C)(=O)=O, C#CCC(C)[CH-]S(C)(=O)=O, 363.2
acetyl: C#CCC(C)CC(C)=O, C#CCC(C)[CH-]C(C)=O, 361.3
carboxy: C#CCC(C)CC(=O)O, C#CCC(C)[CH-]C(=O)O, 363.6
carbamoyl: C#CCC(C)CC(N)=O, C#CCC(C)[CH-]C(N)=O, 369.8
methoxycarbonyl: C#CCC(C)CC(=O)OC, C#CCC(C)[CH-]C(=O)OC, 367.3